Calculated positions (Å), a relaxed molecule. Atoms in the order of the SMILES, hydrogens last

{"atoms": ["Cl", "C", "C", "C", "C", "C", "C", "C", "C", "C", "H", "H", "H", "H", "H", "H", "H", "H", "H", "H", "H"],
 "positions": [[-4.336, 3.562, -1.289], [-2.655, 3.205, -1.379], [-2.108, 2.152, -0.764], [-0.696, 1.858, -0.839], [-0.126, 0.8, -0.226], [1.288, 0.508, -0.301], [1.885, -0.522, 0.324], [1.177, -1.495, 1.198], [0.296, -2.554, 0.582], [1.611, -2.932, 1.201], [-2.089, 3.907, -1.976], [-2.74, 1.491, -0.183], [-0.074, 2.532, -1.419], [-0.75, 0.128, 0.353], [1.893, 1.174, -0.906], [2.953, -0.65, 0.2], [0.836, -1.103, 2.148], [0.228, -2.565, -0.495], [-0.608, -2.829, 1.104], [2.416, -3.198, 0.531], [1.599, -3.469, 2.136]]}

Bonds of each atom but hydrogen, with their lengths:
Cl1: C2 1.721
C2: Cl1 1.721, C3 1.337, H11 1.081
C3: C2 1.337, C4 1.444, H12 1.083
C4: C3 1.444, C5 1.349, H13 1.085
C5: C4 1.349, C6 1.446, H14 1.085
C6: C5 1.446, C7 1.345, H15 1.084
C7: C6 1.345, C8 1.487, H16 1.083
C8: C7 1.487, C9 1.509, C10 1.501, H17 1.083
C9: C8 1.509, C10 1.502, H18 1.079, H19 1.080
C10: C8 1.501, C9 1.502, H20 1.081, H21 1.078

Double bonds: C2=C3, C4=C5, C6=C7

SMILES: Cl/C=C/C=C/C=C\C1CC1